**Enthalpies of isomers, calculated (isolated molecules, 298.15 K, machine-learned potential, ±0.3 kcal/mol)**

**C5H11O2P**

isomer	enthalpy above the lowest of these (kcal/mol)
CC(=O)CP(C)(C)=O	0.0
C[C@@H](C(=O)O)P(C)C	19.4
CC(=O)OCP(C)C	30.2
CP(C)CCOC=O	35.4
CC(=O)[C@@H](O)P(C)C	36.7
CC(=O)C[P@@H]CCO	45.3
CP(C)[C@@H]1COCO1	55.9
CP(C)C1OCCO1	56.3
CP(C)/C=C/OCO	57.1
CP(C)COCC=O	59.6
CO[C@@H]1O[C@H]1P(C)C	73.9
COC[P@@H]C[C@@H]1CO1	87.9

**C4H11O2P**

isomer	enthalpy above the lowest of these (kcal/mol)
C[C@@H](OO)P(C)C	0.0
COOCP(C)C	9.5